# Molecules in contact (calculated, isolated molecules, best geometry found, against the relaxed molecules far apart, ±0.1 kcal/mol)

pair	binding energy (kcal/mol)	closest contact
ethylene oxide (C1CO1) with methylphosphine (CP)	3.7	O···H 2.56 Å
C[C@@H](Cl)CCl with dimethyl sulfide (CSC)	4.2	H···H 2.60 Å
OB(O)CS with ammonia (N)	5.9	H···N 1.85 Å
O=[N+]([O-])C[SiH3] with hydrogen fluoride (F)	8.2	O···H 1.73 Å